## Reaction enthalpies from bond strengths (calculated, gas phase, 298.15 K, bond dissociation enthalpies in kJ/mol, from a machine-learned potential, ±2 kJ/mol)

C=Cc1ccc(NC(C)=O)nc1 + chlorine, ClCl -> vinyl chloride, C=CCl + CC(=O)Nc1ccc(Cl)cn1: ΔH -68.7 kJ/mol
  broken: C-C in C=Cc1ccc(NC(C)=O)nc1 492.4, Cl-Cl in chlorine, ClCl 242.0
  formed: C-Cl in vinyl chloride, C=CCl 396.0, C-Cl in CC(=O)Nc1ccc(Cl)cn1 407.1

C=Cc1ccc(O)cn1 + hydrogen chloride, Cl -> C=Cc1ncc(O)cc1Cl + hydrogen, [H][H]: ΔH 68.4 kJ/mol
  broken: C-H in C=Cc1ccc(O)cn1 471.6, Cl-H in hydrogen chloride, Cl 431.1
  formed: C-Cl in C=Cc1ncc(O)cc1Cl 398.9, H-H in hydrogen, [H][H] 435.4